Distorted molecules: computed positions (bohr) and forces (hartree/bohr, ±0.00018); atoms in the order of the SMILES, hydrogens last

N=C(CCF)CC(=O)O

Energy above the relaxed shape: 0.0358 hartree

atom,x (bohr),y (bohr),z (bohr),Fx (hartree/bohr),Fy (hartree/bohr),Fz (hartree/bohr)
N1,-2.456,-0.930,-0.451,-0.0001,-0.0014,-0.0007
C2,-0.195,-0.205,-0.069,0.0047,0.0028,-0.0052
C3,0.570,2.277,1.110,0.0000,0.0002,-0.0004
C4,-1.490,4.239,1.266,0.0000,-0.0001,0.0001
F5,-3.370,3.446,2.923,-0.0001,0.0000,0.0001
C6,1.988,-1.863,-0.833,0.0275,0.0278,-0.0542
C7,1.541,-4.636,-1.504,0.0026,0.0034,-0.0058
O8,3.310,-6.049,-1.672,0.0002,-0.0008,0.0012
O9,-0.816,-5.365,-1.949,-0.0004,0.0004,0.0008
H10,-3.768,0.318,0.177,-0.0002,0.0001,0.0007
H11,2.136,3.064,0.018,-0.0001,-0.0003,0.0001
H12,1.317,1.899,2.996,0.0000,0.0001,0.0006
H13,-0.750,6.021,1.978,0.0000,-0.0001,-0.0001
H14,-2.376,4.556,-0.566,0.0000,0.0000,0.0001
H15,3.428,-1.835,0.640,0.0029,0.0026,-0.0052
H16,3.157,-0.753,-2.984,-0.0369,-0.0347,0.0681
H17,-1.959,-3.937,-1.575,-0.0001,-0.0001,-0.0004

Cc1ccc(NC(=O)NS(C)(=O)=O)cc1

Energy above the relaxed shape: 0.0132 hartree

atom,x (bohr),y (bohr),z (bohr),Fx (hartree/bohr),Fy (hartree/bohr),Fz (hartree/bohr)
C1,-4.531,-7.714,1.321,-0.0474,0.0094,0.0232
C2,-3.413,-5.183,0.988,0.0171,0.0093,-0.0236
C3,-2.637,-3.738,3.003,0.0034,0.0191,0.0221
C4,-1.539,-1.301,2.756,0.0038,-0.0184,-0.0037
C5,-1.070,-0.421,0.350,-0.0106,0.0029,-0.0242
N6,0.032,1.958,-0.224,-0.0006,0.0049,-0.0265
C7,0.778,3.767,1.428,0.0064,-0.0211,0.0239
O8,0.695,3.634,3.746,-0.0050,0.0034,-0.0211
N9,1.918,5.887,0.330,-0.0002,0.0069,-0.0082
S10,3.473,6.109,-2.341,-0.0172,-0.0477,-0.0135
C11,6.220,4.230,-1.911,-0.0106,0.0075,0.0261
O12,4.194,8.638,-2.557,0.0094,0.0339,-0.0029
O13,1.952,4.887,-4.262,0.0124,0.0091,0.0149
C14,-1.864,-1.856,-1.797,0.0011,-0.0004,0.0169
C15,-2.978,-4.217,-1.490,0.0108,0.0287,0.0435
H16,-4.048,-8.600,3.101,0.0073,-0.0014,0.0013
H17,-6.660,-7.514,1.441,0.0197,-0.0024,-0.0035
H18,-4.186,-8.941,-0.203,0.0083,-0.0161,-0.0187
H19,-2.913,-4.408,4.949,0.0006,-0.0002,-0.0109
H20,-0.867,-0.219,4.346,-0.0049,-0.0020,0.0021
H21,0.164,2.416,-2.155,-0.0019,-0.0051,0.0303
H22,2.463,7.158,1.623,0.0015,0.0045,0.0056
H23,7.211,4.221,-3.632,0.0131,0.0024,-0.0228
H24,7.364,5.045,-0.385,-0.0043,-0.0015,-0.0061
H25,5.668,2.325,-1.441,-0.0039,-0.0051,0.0021
H26,-1.623,-1.074,-3.672,0.0019,-0.0005,0.0000
H27,-3.532,-5.214,-3.084,-0.0100,-0.0197,-0.0264

C[Si](C)(C)CC(=O)/N=C/C(N)=O

Energy above the relaxed shape: 0.0293 hartree

atom,x (bohr),y (bohr),z (bohr),Fx (hartree/bohr),Fy (hartree/bohr),Fz (hartree/bohr)
C1,-0.414,-4.330,-4.534,0.0063,0.0018,-0.0057
Si2,-0.916,-1.233,-2.927,0.0159,-0.0093,-0.0199
C3,-3.321,-1.883,-0.619,-0.0113,0.1058,0.0475
C4,-1.763,1.277,-5.239,-0.0022,0.0006,0.0027
C5,2.208,-0.326,-1.398,-0.0020,0.0001,0.0023
C6,1.961,2.044,0.089,-0.0002,-0.0004,0.0011
O7,2.088,4.155,-0.769,0.0003,0.0008,-0.0005
N8,1.311,1.626,2.675,0.0001,-0.0002,-0.0001
C9,2.679,2.690,4.334,-0.0002,0.0001,-0.0001
C10,2.079,2.420,7.095,0.0006,0.0002,0.0004
N11,0.005,1.031,7.598,-0.0003,-0.0003,0.0007
O12,3.426,3.413,8.671,-0.0002,-0.0001,-0.0004
H13,1.090,-4.204,-5.937,0.0004,-0.0021,-0.0013
H14,-2.130,-4.936,-5.503,-0.0003,0.0005,0.0003
H15,0.098,-5.801,-3.184,-0.0001,0.0004,0.0006
H16,-5.173,-2.145,-1.251,-0.0268,-0.0167,-0.0133
H17,-2.834,-2.891,1.007,0.0070,-0.0273,0.0189
H18,-3.710,0.283,0.507,0.0135,-0.0536,-0.0319
H19,-3.620,0.929,-6.064,0.0001,0.0000,0.0000
H20,-1.795,3.126,-4.330,-0.0001,0.0003,-0.0004
H21,-0.391,1.359,-6.775,0.0003,-0.0006,0.0006
H22,2.822,-1.881,-0.194,0.0000,0.0000,-0.0002
H23,3.575,-0.020,-2.907,-0.0007,-0.0002,-0.0006
H24,4.326,3.845,3.901,0.0001,0.0001,0.0000
H25,-0.999,0.300,6.165,-0.0001,0.0000,-0.0001
H26,-0.532,0.791,9.399,0.0001,0.0001,-0.0005

OB(O)COCOCc1cccs1

Energy above the relaxed shape: 0.0167 hartree

atom,x (bohr),y (bohr),z (bohr),Fx (hartree/bohr),Fy (hartree/bohr),Fz (hartree/bohr)
O1,-3.475,-4.935,-1.445,-0.0044,-0.0180,0.0115
B2,-2.271,-2.906,-2.406,0.0291,-0.0105,0.0200
O3,-3.598,-1.295,-3.769,-0.0110,0.0286,-0.0236
C4,0.657,-2.388,-1.906,0.0173,-0.0432,-0.0128
O5,1.299,-0.121,-3.096,0.0195,0.0235,0.0079
C6,3.847,0.639,-2.599,-0.0115,0.0097,-0.0124
O7,4.484,1.029,-0.113,-0.0236,0.0208,0.0297
C8,2.906,3.095,1.109,0.0165,-0.0413,-0.0173
C9,0.618,2.067,2.372,-0.0260,0.0143,-0.0250
C10,-1.879,2.383,1.518,0.0278,-0.0087,0.0274
C11,-3.608,1.198,3.240,-0.0226,0.0190,-0.0494
C12,-2.455,-0.012,5.115,-0.0058,-0.0281,0.0470
S13,0.730,0.312,5.068,0.0092,0.0001,0.0012
H14,-2.491,-6.004,-0.334,-0.0042,0.0093,-0.0092
H15,-2.530,0.071,-4.389,-0.0062,-0.0103,0.0052
H16,1.900,-3.944,-2.849,-0.0210,0.0164,0.0149
H17,1.200,-2.462,0.106,-0.0042,0.0051,-0.0052
H18,4.061,2.411,-3.651,-0.0006,-0.0043,-0.0036
H19,5.155,-0.797,-3.225,0.0029,-0.0060,-0.0066
H20,2.463,4.390,-0.383,-0.0080,0.0088,-0.0057
H21,4.166,3.962,2.408,0.0116,0.0065,0.0112
H22,-2.361,3.400,-0.184,-0.0007,-0.0006,0.0015
H23,-5.631,1.189,2.816,0.0078,-0.0019,0.0085
H24,-3.339,-1.120,6.659,0.0082,0.0107,-0.0152

C=C[C@H](Br)S/C=C/Oc1ccccc1

Energy above the relaxed shape: 0.3649 hartree

atom,x (bohr),y (bohr),z (bohr),Fx (hartree/bohr),Fy (hartree/bohr),Fz (hartree/bohr)
C1,5.430,2.044,9.255,-0.0847,-0.1618,-0.1118
C2,3.744,2.759,7.449,0.0399,-0.0537,0.0159
C3,2.553,1.106,5.553,0.0459,-0.0768,-0.0198
Br4,4.164,1.823,1.990,-0.0104,0.0064,0.0132
S5,-0.896,1.221,5.437,0.0776,0.2081,0.1764
C6,-1.488,-0.827,3.755,-0.0863,-0.2509,-0.3067
C7,-1.933,-0.426,0.953,-0.0314,0.0637,-0.0229
O8,-2.981,-2.032,-1.053,0.0066,-0.0161,0.0777
C9,-2.559,-1.660,-3.653,0.1815,0.1378,0.2238
C10,-0.411,0.185,-3.887,-0.0963,-0.0745,-0.1690
C11,-0.115,0.463,-6.563,-0.0211,0.0206,0.0180
C12,-2.155,-0.388,-8.474,0.1475,0.0554,0.0165
C13,-3.752,-2.092,-7.657,-0.1056,0.0036,-0.0983
C14,-4.157,-2.319,-5.154,-0.1966,-0.1379,-0.0581
H15,5.400,-0.245,9.786,0.0064,0.0561,-0.0257
H16,5.814,2.803,10.796,0.0475,0.0947,0.1250
H17,3.664,4.595,6.998,-0.0135,0.0728,-0.0094
H18,3.533,-1.142,5.448,-0.0406,0.0647,0.0169
H19,-1.510,-2.957,3.670,0.0054,0.0167,0.0332
H20,-2.136,1.764,0.052,0.0135,-0.0565,0.0343
H21,1.074,0.522,-2.824,0.0598,0.0144,0.0648
H22,1.573,1.591,-7.114,-0.0180,-0.0097,-0.0081
H23,-1.344,0.178,-10.312,-0.0290,-0.0120,0.0012
H24,-5.456,-2.442,-9.111,0.0416,-0.0079,0.0357
H25,-6.033,-3.630,-4.365,0.0604,0.0428,-0.0228

C#C/C=C/[C@H](O)S

Energy above the relaxed shape: 0.0051 hartree

atom,x (bohr),y (bohr),z (bohr),Fx (hartree/bohr),Fy (hartree/bohr),Fz (hartree/bohr)
C1,-0.526,0.551,-6.487,0.0042,-0.0053,0.0211
C2,-0.324,-0.040,-4.277,-0.0057,0.0101,-0.0105
C3,-0.325,-0.687,-1.667,-0.0110,-0.0365,-0.0001
C4,0.917,0.544,0.134,0.0043,0.0160,-0.0109
C5,1.010,-0.196,2.804,-0.0199,-0.0091,0.0145
O6,-0.214,-2.578,3.107,0.0038,0.0038,0.0286
S7,-0.519,2.253,4.805,0.0243,-0.0055,0.0069
H8,-0.596,1.127,-8.387,-0.0006,0.0011,-0.0083
H9,-1.291,-2.491,-1.150,0.0075,0.0186,-0.0054
H10,1.897,2.270,-0.358,0.0023,0.0004,0.0021
H11,2.966,-0.235,3.432,0.0018,-0.0007,0.0045
H12,-0.497,-2.865,4.946,0.0062,0.0073,-0.0312
H13,-2.609,2.295,3.509,-0.0172,-0.0002,-0.0113